Acidities of COc1cc(CO)on1, computed (gas phase, 298.15 K, ±0.5 kcal/mol):

ion formed,atom,deprotonation enthalpy (kcal/mol)
COc1cc(C[O-])on1,O,362.2